## Isomers (calculated, isolated molecules, 298.15 K)

### C12H12O2 (±0.6 kcal/mol)

isomer: enthalpy above the lowest of these (kcal/mol)
C=C[C@H]1C[C@@H](c2ccccc2)OC1=O: 0.0
C=C[C@H]1C[C@H](c2ccccc2)C(=O)O1: 0.4
C=CC(=O)CC(=O)c1ccc(C)cc1: 6.4
C=C/C=C(/C(=O)CC=C)c1ccco1: 47.9
C=C/C=C(\CC=C)C(=O)c1ccco1: 48.5

### C10H12BClF2N2O4S (±0.3 kcal/mol)

CN(CS(=O)(=O)[C@H]1c2ccnc(F)c2[C@@H](F)[C@@H]1Cl)B(O)O: 0.0
CN(CS(=O)(=O)[C@H]1c2ccnc(F)c2[C@H](F)[C@H]1Cl)B(O)O: 2.3
CN(CS(=O)(=O)[C@H]1c2ccnc(F)c2[C@H](F)[C@@H]1Cl)B(O)O: 2.5
CN(CS(=O)(=O)[C@H]1c2ccnc(F)c2[C@@H](F)[C@H]1Cl)B(O)O: 6.6

### C11H18N4OS (±0.7 kcal/mol)

CCn1cc(/N=N/[C@H]2CC[C@@](C)(O)C2)nc1S: 0.0
C=Cc1ccn(CNCO[C@H]2NC[C@@H](S)N2)c1: 7.8
C1CSC[C@H]2[C@H](C1)CC[C@@H]2OCc1nnn[nH]1: 10.9
C(=N/OCCC[C@H]1CCCSC1)/c1cn[nH]n1: 31.3

### C8H11N3O (±0.2 kcal/mol)

C=C[C@H](CC#N)N/C=C\C(N)=O: 0.0
C=C[C@H](CC#N)N/C=C/C(N)=O: 4.8

### C16H21FN4O2S (±1 kcal/mol)

CC(C)(C)[C@H]1SCCc2c(F)oc(C(=O)Nc3cc(CN)[nH]n3)c21: 0.0
CN[C@]1(SC)OCC[C@@]1(F)C#Cc1ccnc(CN)c1NC(C)=O: 27.7

### C14H13FO (±0.7 kcal/mol)

Fc1ccc(COCc2ccccc2)cc1: 0.0
CC#C[C@H]1CC[C@@H](c2ccc(F)cc2)C1=O: 24.7
C#CC[C@H]1CC[C@H](c2ccc(F)cc2)C1=O: 26.8